Conformers, calculated (isolated molecules, atoms numbered as in the SMILES, hydrogens last, from a machine-learned potential, ±0.4 kJ/mol)

CCN1CC[C@@H]2[C@@H](NS(=O)(=O)c3ccncn3)CCCC[C@H]21

| conformer | shape | ΔE (kJ/mol) |
| --- | --- | --- |
| 1 | C1-C2-N3-C4 -67°; C6-C7-N8-S9 -128°; C7-N8-S9-O10 175°; N8-S9-C12-C13 132° | 0.00 |
| 2 | C1-C2-N3-C4 69°; C6-C7-N8-S9 -154°; C7-N8-S9-O10 -51°; N8-S9-C12-C13 -133° | 5.92 |
| 3 | C1-C2-N3-C4 -67°; C6-C7-N8-S9 -107°; C7-N8-S9-O10 -151°; N8-S9-C12-C13 -133° | 9.02 |
| 4 | C1-C2-N3-C4 74°; C6-C7-N8-S9 -149°; C7-N8-S9-O10 -178°; N8-S9-C12-C13 -128° | 12.36 |
| 5 | C1-C2-N3-C4 -67°; C6-C7-N8-S9 84°; C7-N8-S9-O10 50°; N8-S9-C12-C13 123° | 15.42 |

CCN1CC[C@@H]2[C@H](NS(=O)(=O)c3ccncn3)CCCC[C@@H]21

| conformer | shape | ΔE (kJ/mol) |
| --- | --- | --- |
| 1 | C1-C2-N3-C4 63°; C6-C7-N8-S9 144°; C7-N8-S9-O10 174°; N8-S9-C12-C13 129°; hydrogen bond N8-H···N3 1.99 Å | 0.00 |
| 2 | C1-C2-N3-C4 65°; C6-C7-N8-S9 150°; C7-N8-S9-O10 34°; N8-S9-C12-C13 -121°; hydrogen bond N8-H···N3 2.02 Å | 3.77 |
| 3 | C1-C2-N3-C4 -68°; C6-C7-N8-S9 146°; C7-N8-S9-O10 174°; N8-S9-C12-C13 131°; hydrogen bond N8-H···N3 1.99 Å | 6.72 |
| 4 | C1-C2-N3-C4 150°; C6-C7-N8-S9 141°; C7-N8-S9-O10 -8°; N8-S9-C12-C13 118°; hydrogen bond N8-H···N3 2.05 Å | 14.61 |
| 5 | C1-C2-N3-C4 65°; C6-C7-N8-S9 90°; C7-N8-S9-O10 171°; N8-S9-C12-C13 129° | 15.97 |